# Enthalpies of isomers of C17H20F2N4, calculated (gas phase, 298.15 K, ±0.3 kcal/mol)

| isomer | enthalpy above the lowest of these (kcal/mol) |
| --- | --- |
| FC(F)[C@H]1C[C@H]2CNCN(Cc3cncc4cccnc34)[C@H]2C1 | 0.0 |
| FC(F)[C@H]1C[C@@H]2CNCN(Cc3cncc4cccnc34)[C@H]2C1 | 2.2 |
| FC(F)[C@H]1C[C@H]2CNCN(Cc3cncc4cccnc34)[C@@H]2C1 | 2.3 |
| FC(F)[C@H]1C[C@@H]2CNCN(Cc3cncc4cccnc34)[C@@H]2C1 | 2.4 |